Proton affinities, computed (isolated molecules, 298.15 K, from a machine-learned potential, ±2 kJ/mol):

C=Cc1cccc(OCCc2ccccc2)c1

ion formed,atom,proton affinity (kJ/mol)
C=Cc1cccc([OH+]CCc2ccccc2)c1,O,841

C=Cc1cccc(OCCl)c1

ion formed,atom,proton affinity (kJ/mol)
C=Cc1cccc([OH+]CCl)c1,O,756

C=Cc1cccc(OCF)c1

ion formed,atom,proton affinity (kJ/mol)
C=Cc1cccc([OH+]CF)c1,O,753

C=Cc1cccc(OCN)c1

ion formed,atom,proton affinity (kJ/mol)
C=Cc1cccc(OC[NH3+])c1,N,890